Isomers (computed, gas phase, 298.15 K, machine-learned potential, ±1 kJ/mol)

**C14H14O2**

{"isomer": "C=C/C=C(/C(C)=O)C(=O)Cc1ccccc1", "relative_enthalpy_kj_per_mol": 0}
{"isomer": "C=C/C=C(\\C(C)=O)C(=O)Cc1ccccc1", "relative_enthalpy_kj_per_mol": 3}

**C13H24BrF2NSi**

{"isomer": "C[Si](C)(C)[C@H]1[C@H](Br)[C@H]2CCCCC[C@H]2N1C(F)F", "relative_enthalpy_kj_per_mol": 0}
{"isomer": "C[Si](C)(C)[C@H]1[C@@H](Br)[C@H]2CCCCC[C@H]2N1C(F)F", "relative_enthalpy_kj_per_mol": 2}
{"isomer": "C[Si](C)(C)[C@H]1[C@H](Br)[C@@H]2CCCCC[C@H]2N1C(F)F", "relative_enthalpy_kj_per_mol": 3}
{"isomer": "C[Si](C)(C)[C@H]1[C@H](Br)[C@H]2CCCCC[C@@H]2N1C(F)F", "relative_enthalpy_kj_per_mol": 5}

**C7H13F2NO2**

{"isomer": "CO/C(CC(F)F)=N/CCCO", "relative_enthalpy_kj_per_mol": 0}
{"isomer": "CO/C(CC(F)F)=N\\CCCO", "relative_enthalpy_kj_per_mol": 21}

**C7H10O3**

{"isomer": "CC/C=C/[C@H](C=O)C(=O)O", "relative_enthalpy_kj_per_mol": 0}
{"isomer": "CC/C=C\\[C@H](C=O)C(=O)O", "relative_enthalpy_kj_per_mol": 5}